## Conformers (calculated, gas phase, atoms numbered as in the SMILES, hydrogens last, from a machine-learned potential, ±0.1 kcal/mol)

### CS/C=C/c1ccc([N+](=O)[O-])cc1

conformer	shape	energy above the lowest (kcal/mol)
1	C1-S2-C3-C4 -154°; C3-C4-C5-C6 16°; C7-C8-N9-O10 -2°	0.00
2	C1-S2-C3-C4 -179°; C3-C4-C5-C6 8°; C7-C8-N9-O10 1°	0.16

### CS/C=C\c1ccc([N+](=O)[O-])cc1

conformer	shape	energy above the lowest (kcal/mol)
1	C1-S2-C3-C4 175°; C3-C4-C5-C6 15°; C7-C8-N9-O10 179°	0.00
2	C1-S2-C3-C4 -170°; C3-C4-C5-C6 163°; C7-C8-N9-O10 -180°	0.01